Bond strengths (computed, isolated molecules, 298.15 K, machine-learned potential, ±2 kJ/mol)

**COC(O)(CO)COC(F)(F)F**

bond: radicals formed | bond dissociation enthalpy (kJ/mol)
C-F: COC(O)(CO)CO[C](F)F + [F] | 545
O-H: COC([O])(CO)COC(F)(F)F + [H] | 460
O-H: COC(O)(C[O])COC(F)(F)F + [H] | 448
C-O: COC(O)(C[O])CO + F[C](F)F | 430
C-H: COC(O)([CH]OC(F)(F)F)CO + [H] | 428
C-O: CO[C](CO)COC(F)(F)F + [OH] | 425
C-O: [CH2]C(O)(COC(F)(F)F)OC + [OH] | 414
C-O: [CH2]C(O)(CO)OC + [O]C(F)(F)F | 410
C-H: COC(O)([CH]O)COC(F)(F)F + [H] | 409
C-H: [CH2]OC(O)(CO)COC(F)(F)F + [H] | 409
C-O: C[O] + OC[C](O)COC(F)(F)F | 377
C-C: CO[C](O)CO + [CH2]OC(F)(F)F | 375
C-C: CO[C](O)COC(F)(F)F + [CH2]O | 364
C-O: [CH3] + [O]C(O)(CO)COC(F)(F)F | 361

**CC(=O)Oc1cc(-c2ccccc2)c(C#N)o1**

C-C: CC(=O)Oc1cc(-c2ccccc2)[c]o1 + [C]#N | 587
C-C: CC(=O)Oc1c[c]c(C#N)o1 + [c]1ccccc1 | 532
C-H: CC(=O)Oc1[c]c(-c2ccccc2)c(C#N)o1 + [H] | 506
C-H: CC(=O)Oc1cc(-c2cc[c]cc2)c(C#N)o1 + [H] | 473
C-H: CC(=O)Oc1cc(-c2c[c]ccc2)c(C#N)o1 + [H] | 472
C-H: CC(=O)Oc1cc(-c2[c]cccc2)c(C#N)o1 + [H] | 472
C-O: CC([O])=O + N#Cc1o[c]cc1-c1ccccc1 | 448
C-H: [CH2]C(=O)Oc1cc(-c2ccccc2)c(C#N)o1 + [H] | 410
C-C: [CH3] + N#Cc1oc(O[C]=O)cc1-c1ccccc1 | 405
C-O: C[C]=O + N#Cc1oc([O])cc1-c1ccccc1 | 239